# Proton affinities, calculated (isolated molecules, 298.15 K, machine-learned potential, ±0.5 kcal/mol)

## NCCNS(=O)(=O)CCO

ion formed             atom  proton affinity (kcal/mol)
[NH3+]CCNS(=O)(=O)CCO  N     228.3

## NCCNS(=O)(=O)CCc1ccccc1

ion formed                    atom  proton affinity (kcal/mol)
[NH3+]CCNS(=O)(=O)CCc1ccccc1  N     231.5

## NCCNS(=O)(=O)CN

ion formed            atom  proton affinity (kcal/mol)
NCS(=O)(=O)NCC[NH3+]  N     229.6
NCCNS(=O)(=O)C[NH3+]  N     224.2

## NCCNS(=O)(=O)CO

ion formed            atom  proton affinity (kcal/mol)
[NH3+]CCNS(=O)(=O)CO  N     223.1

## NCCNS(=O)(=O)CS

ion formed            atom  proton affinity (kcal/mol)
[NH3+]CCNS(=O)(=O)CS  N     224.0
NCCNS(=O)(=O)C[SH2+]  S     188.4

## NCCNS(=O)(=O)Cc1ccccc1

ion formed                   atom  proton affinity (kcal/mol)
[NH3+]CCNS(=O)(=O)Cc1ccccc1  N     229.6

## NCCS(=O)(=O)NCC=O

ion formed              atom  proton affinity (kcal/mol)
[NH3+]CCS(=O)(=O)NCC=O  N     226.2

## NCCS(=O)(=O)NCCO

ion formed             atom  proton affinity (kcal/mol)
[NH3+]CCS(=O)(=O)NCCO  N     225.8